Electron affinities of radicals (calculated, isolated molecules, 298.15 K, ±0.5 kcal/mol)

{"radical": "[CH2]C(=O)ON1CCC(O)CC1=O", "anion": "[CH2-]C(=O)ON1CCC(O)CC1=O", "electron_affinity_kcal_per_mol": 51.8}
{"radical": "CC(=O)ON1CCC([O])CC1=O", "anion": "CC(=O)ON1CCC([O-])CC1=O", "electron_affinity_kcal_per_mol": 61.3}
{"radical": "CC(=O)ON1CCC(O)[CH]C1=O", "anion": "CC(=O)ON1CCC(O)[CH-]C1=O", "electron_affinity_kcal_per_mol": 51.1}